**Bond dissociation enthalpy by substituent (computed, isolated molecules, 298.15 K, machine-learned potential, ±0.4 kcal/mol)**

substituent    molecule    product              bond dissociation enthalpy (kcal/mol)
cyano          N#CCCB(O)O  N#C[CH]CB(O)O + [H]  91.6
fluoromethyl   OB(O)CCCF   OB(O)C[CH]CF + [H]   96.4
methoxymethyl  COCCCB(O)O  COC[CH]CB(O)O + [H]  97.1
fluoro         OB(O)CCF    OB(O)C[CH]F + [H]    99.3
H              CCB(O)O     [CH2]CB(O)O + [H]    99.4